Conformers, computed (isolated molecules, atoms numbered as in the SMILES, hydrogens last, machine-learned potential, ±0.004 eV)

**OC[C@@H]([C@@H]1CCCCO1)[C@H]1CCCN1**

conformer	shape	ΔE (eV)
1	H15-O1-C2-C3 48°; O1-C2-C3-C4 -76°; C2-C3-C4-C5 -174°; C2-C3-C10-C11 44°; C3 on C4 equatorial; hydrogen bond O1-H···O9 1.95 Å	0.000
2	H15-O1-C2-C3 -64°; O1-C2-C3-C4 -55°; C2-C3-C4-C5 -35°; C2-C3-C10-C11 72°; C3 on C4 equatorial; hydrogen bond N14-H···O9 2.11 Å	0.117
3	H15-O1-C2-C3 -66°; O1-C2-C3-C4 162°; C2-C3-C4-C5 58°; C2-C3-C10-C11 -53°; C3 on C4 equatorial; hydrogen bond N14-H···O1 2.15 Å	0.131
4	H15-O1-C2-C3 177°; O1-C2-C3-C4 -63°; C2-C3-C4-C5 -53°; C2-C3-C10-C11 -83°; C3 on C4 equatorial	0.132
5	H15-O1-C2-C3 71°; O1-C2-C3-C4 57°; C2-C3-C4-C5 -167°; C2-C3-C10-C11 46°; C3 on C4 equatorial	0.146

**OC[C@@H]([C@H]1CCCN1)[C@H]1CCCCO1**

conformer	shape	ΔE (eV)
1	H15-O1-C2-C3 45°; O1-C2-C3-C4 -72°; C2-C3-C4-C5 -60°; C2-C3-C9-C10 54°; C3 on C9 equatorial; hydrogen bond O1-H···N8 1.96 Å	0.000
2	H15-O1-C2-C3 -52°; O1-C2-C3-C4 74°; C2-C3-C4-C5 -174°; C2-C3-C9-C10 -64°; C3 on C9 equatorial; hydrogen bond O1-H···N8 1.94 Å	0.130
3	H15-O1-C2-C3 -65°; O1-C2-C3-C4 43°; C2-C3-C4-C5 -88°; C2-C3-C9-C10 51°; C3 on C9 equatorial; hydrogen bond O1-H···N8 2.04 Å	0.145
4	H15-O1-C2-C3 -178°; O1-C2-C3-C4 178°; C2-C3-C4-C5 -147°; C2-C3-C9-C10 175°; C3 on C9 equatorial	0.306
5	H15-O1-C2-C3 -178°; O1-C2-C3-C4 167°; C2-C3-C4-C5 177°; C2-C3-C9-C10 145°; C3 on C9 equatorial	0.312

**OC[C@H]([C@@H]1CCCCO1)[C@H]1CCCN1**

conformer	shape	ΔE (eV)
1	H15-O1-C2-C3 -50°; O1-C2-C3-C4 -167°; C2-C3-C4-C5 -73°; C2-C3-C10-C11 178°; C3 on C4 equatorial; hydrogen bond O1-H···N14 1.94 Å	0.000
2	H15-O1-C2-C3 -37°; O1-C2-C3-C4 63°; C2-C3-C4-C5 56°; C2-C3-C10-C11 177°; C3 on C4 equatorial; hydrogen bond O1-H···O9 1.95 Å	0.044
3	H15-O1-C2-C3 -59°; O1-C2-C3-C4 74°; C2-C3-C4-C5 87°; C2-C3-C10-C11 -48°; C3 on C4 equatorial; hydrogen bond O1-H···O9 1.92 Å; hydrogen bond N14-H···O1 2.24 Å	0.059
4	H15-O1-C2-C3 -55°; O1-C2-C3-C4 75°; C2-C3-C4-C5 81°; C2-C3-C10-C11 82°; C3 on C4 equatorial; hydrogen bond O1-H···O9 1.96 Å	0.091

**OC[C@@H](/C=N/O)[C@@H]1CCCCC[C@H]1O**

conformer	shape	ΔE (eV)
1	H15-O1-C2-C3 71°; O1-C2-C3-C4 -51°; C2-C3-C4-N5 -12°; C4-N5-O6-H20 -178°; C2-C3-C7-C8 64°; hydrogen bond O1-H···N5 2.11 Å; hydrogen bond O14-H···O1 1.88 Å	0.000
2	H15-O1-C2-C3 67°; O1-C2-C3-C4 -65°; C2-C3-C4-N5 9°; C4-N5-O6-H20 179°; C2-C3-C7-C8 -83°; hydrogen bond O1-H···N5 2.18 Å	0.028
3	H15-O1-C2-C3 80°; O1-C2-C3-C4 161°; C2-C3-C4-N5 105°; C4-N5-O6-H20 -180°; C2-C3-C7-C8 176°; hydrogen bond O1-H···O14 1.88 Å	0.033
4	H15-O1-C2-C3 65°; O1-C2-C3-C4 -71°; C2-C3-C4-N5 18°; C4-N5-O6-H20 179°; C2-C3-C7-C8 178°; hydrogen bond O1-H···N5 2.17 Å	0.055
5	H15-O1-C2-C3 69°; O1-C2-C3-C4 178°; C2-C3-C4-N5 -140°; C4-N5-O6-H20 -178°; C2-C3-C7-C8 -65°; hydrogen bond O14-H···N5 2.07 Å	0.095

**OC[C@@H](/C=N/O)[C@H]1CCCCC[C@@H]1O**

conformer	shape	ΔE (eV)
1	H15-O1-C2-C3 -69°; O1-C2-C3-C4 -47°; C2-C3-C4-N5 -123°; C4-N5-O6-H20 -178°; C2-C3-C7-C8 165°; hydrogen bond O1-H···O14 1.83 Å	0.000
2	H15-O1-C2-C3 -67°; O1-C2-C3-C4 65°; C2-C3-C4-N5 -1°; C4-N5-O6-H20 -180°; C2-C3-C7-C8 -53°; hydrogen bond O1-H···N5 2.20 Å	0.001
3	H15-O1-C2-C3 62°; O1-C2-C3-C4 -62°; C2-C3-C4-N5 15°; C4-N5-O6-H20 180°; C2-C3-C7-C8 153°; hydrogen bond O1-H···N5 2.04 Å; hydrogen bond O14-H···O1 1.85 Å	0.007
4	H15-O1-C2-C3 -175°; O1-C2-C3-C4 177°; C2-C3-C4-N5 9°; C4-N5-O6-H20 180°; C2-C3-C7-C8 -44°	0.052
5	H15-O1-C2-C3 47°; O1-C2-C3-C4 -71°; C2-C3-C4-N5 82°; C4-N5-O6-H20 -178°; C2-C3-C7-C8 48°; hydrogen bond O1-H···N5 2.29 Å	0.053

**OC[C@@H](/C=N/O)[C@H]1CCCCC[C@H]1O**

conformer	shape	ΔE (eV)
1	H15-O1-C2-C3 71°; O1-C2-C3-C4 -52°; C2-C3-C4-N5 -8°; C4-N5-O6-H20 -180°; C2-C3-C7-C8 -180°; hydrogen bond O1-H···N5 2.07 Å; hydrogen bond O14-H···O1 2.07 Å	0.000
2	H15-O1-C2-C3 64°; O1-C2-C3-C4 -69°; C2-C3-C4-N5 19°; C4-N5-O6-H20 179°; C2-C3-C7-C8 70°; hydrogen bond O1-H···N5 2.11 Å	0.030
3	H15-O1-C2-C3 66°; O1-C2-C3-C4 -65°; C2-C3-C4-N5 10°; C4-N5-O6-H20 179°; C2-C3-C7-C8 147°; hydrogen bond O1-H···N5 2.15 Å	0.062
4	H15-O1-C2-C3 64°; O1-C2-C3-C4 -64°; C2-C3-C4-N5 9°; C4-N5-O6-H20 179°; C2-C3-C7-C8 -76°; hydrogen bond O1-H···N5 2.16 Å	0.074
5	H15-O1-C2-C3 59°; O1-C2-C3-C4 163°; C2-C3-C4-N5 10°; C4-N5-O6-H20 179°; C2-C3-C7-C8 -54°; hydrogen bond O1-H···O14 1.84 Å	0.112